# Conformers of CSc1cccc(OCN)c1 (calculated, isolated molecules, atoms numbered as in the SMILES, hydrogens last, machine-learned potential, ±0.1 kcal/mol)

conformer: shape, ΔE (kcal/mol)
1: C1-S2-C3-C4 179°; C6-C7-O8-C9 3°; C7-O8-C9-N10 178°; O8-C9-N10-H20 -60°, 0.00
2: C1-S2-C3-C4 49°; C6-C7-O8-C9 -178°; C7-O8-C9-N10 -179°; O8-C9-N10-H20 -60°, 1.13
3: C1-S2-C3-C4 -119°; C6-C7-O8-C9 -179°; C7-O8-C9-N10 -180°; O8-C9-N10-H20 -60°, 1.19
4: C1-S2-C3-C4 -58°; C6-C7-O8-C9 -173°; C7-O8-C9-N10 72°; O8-C9-N10-H20 -64°, 1.20
5: C1-S2-C3-C4 59°; C6-C7-O8-C9 0°; C7-O8-C9-N10 -180°; O8-C9-N10-H20 -60°, 1.31